Vibrations (computed, isolated molecules, harmonic)

CC(C)(C)c1ccnc(C(=O)[C@H]2CC[C@H](C(F)(F)F)CS2)n1, C15H19F3N2OS:

Vibrational wavenumbers, cm⁻¹: 14, 28, 29, 45, 68, 82, 112, 115, 138, 149, 169, 200, 206, 232, 250, 276, 286, 298, 308, 320, 325, 334, 357, 380, 387, 398, 411, 446, 457, 480, 522, 548, 562, 571, 584, 671, 693, 698, 746, 775, 785, 819, 832, 844, 862, 876, 880, 907, 952, 960, 968, 969, 996, 1008, 1011, 1050, 1053, 1054, 1079, 1094, 1134, 1135, 1146, 1160, 1192, 1213, 1217, 1220, 1246, 1256, 1275, 1276, 1286, 1292, 1307, 1328, 1343, 1357, 1379, 1396, 1396, 1400, 1417, 1428, 1430, 1471, 1474, 1484, 1484, 1497, 1498, 1505, 1508, 1514, 1532, 1591, 1623, 1771, 3029, 3032, 3035, 3037, 3049, 3052, 3059, 3067, 3098, 3104, 3106, 3107, 3107, 3114, 3123, 3132, 3136, 3179, 3231
Zero-point energy: 205.4 kcal/mol
Entropy at 298.15 K (vibrations below 60 cm^-1 counted as 60): 631.6 J/(mol K)
Rotational constants (GHz): 0.778, 0.095, 0.093

CC(C)(C)c1ccnc(C(=O)[C@H]2CC[C@@H](C(F)(F)F)CS2)n1, C15H19F3N2OS:

Vibrational wavenumbers, cm⁻¹: 13, 18, 28, 45, 55, 88, 107, 124, 143, 161, 182, 197, 220, 236, 250, 271, 272, 283, 309, 313, 327, 344, 355, 366, 382, 394, 411, 452, 472, 500, 515, 548, 562, 571, 588, 682, 696, 700, 735, 780, 786, 800, 828, 843, 871, 875, 884, 896, 952, 960, 963, 967, 972, 1007, 1010, 1047, 1052, 1064, 1072, 1100, 1129, 1140, 1148, 1166, 1186, 1192, 1222, 1224, 1246, 1261, 1273, 1286, 1288, 1296, 1313, 1332, 1346, 1364, 1383, 1393, 1400, 1407, 1419, 1424, 1434, 1475, 1478, 1478, 1484, 1487, 1490, 1506, 1510, 1511, 1526, 1587, 1627, 1764, 3031, 3033, 3040, 3043, 3052, 3061, 3069, 3087, 3098, 3109, 3113, 3113, 3114, 3122, 3122, 3126, 3136, 3180, 3212
Zero-point energy: 205.4 kcal/mol
Entropy at 298.15 K (vibrations below 60 cm^-1 counted as 60): 630.8 J/(mol K)
Rotational constants (GHz): 0.518, 0.123, 0.113

CC(C)(C)c1ccnc(C(=O)Oc2cccc3cccnc23)c1, C19H18N2O2:

Vibrational wavenumbers, cm⁻¹: 14, 23, 43, 48, 74, 112, 119, 163, 170, 178, 186, 232, 260, 280, 294, 302, 319, 321, 329, 368, 386, 425, 430, 460, 466, 473, 481, 525, 535, 555, 574, 595, 603, 643, 703, 718, 740, 760, 776, 789, 803, 822, 833, 863, 871, 891, 910, 932, 942, 950, 958, 965, 968, 985, 994, 999, 1012, 1042, 1048, 1055, 1070, 1090, 1129, 1134, 1150, 1161, 1188, 1229, 1238, 1247, 1267, 1272, 1276, 1296, 1325, 1336, 1348, 1401, 1402, 1406, 1422, 1432, 1446, 1461, 1488, 1491, 1495, 1507, 1507, 1513, 1514, 1528, 1540, 1602, 1622, 1642, 1647, 1672, 1792, 3030, 3031, 3035, 3106, 3107, 3110, 3113, 3118, 3120, 3166, 3171, 3181, 3182, 3201, 3208, 3211, 3214, 3215
Zero-point energy: 207.5 kcal/mol
Entropy at 298.15 K (vibrations below 60 cm^-1 counted as 60): 597.3 J/(mol K)
Rotational constants (GHz): 0.612, 0.124, 0.114